Relaxed molecules: computed positions (Å); atoms in no particular order

22
C10H10O2
H 4.05 1.86 0.21
C 2.72 -1.17 0.92
C -2.56 -0.43 -0.88
C -1.14 -0.30 -0.50
O -3.86 1.62 -0.81
H 0.69 -1.76 0.50
C -1.68 -1.41 -0.09
C 1.42 -0.97 0.44
H -1.64 -2.37 0.38
O -0.15 0.57 -0.63
C 1.10 0.26 -0.11
H -2.80 -0.67 -1.91
C 2.04 1.28 -0.20
C 3.32 1.07 0.28
H -4.58 -0.15 -0.20
H -3.34 0.51 0.87
C 3.67 -0.16 0.84
H 2.98 -2.12 1.36
C -3.63 0.37 -0.18
H -3.02 2.08 -0.86
H 1.75 2.22 -0.64
H 4.67 -0.32 1.22

Bonds of each atom but hydrogen, with their lengths:
C2: C8 1.40, C17 1.39, H18 1.08
C3: C4 1.48, C7 1.54, H12 1.08, C19 1.51
C4: C3 1.48, C7 1.30, O10 1.32
O5: C19 1.42, H20 0.96
C7: C3 1.54, C4 1.30, H9 1.07
C8: C2 1.40, H6 1.08, C11 1.38
O10: C4 1.32, C11 1.39
C11: C8 1.38, O10 1.39, C13 1.39
C13: C11 1.39, C14 1.38, H21 1.08
C14: H1 1.08, C13 1.38, C17 1.40
C17: C2 1.39, C14 1.40, H22 1.08
C19: C3 1.51, O5 1.42, H15 1.08, H16 1.10

Double bond: C4=C7
Aromatic bonds: C2:C8, C2:C17, C8:C11, C11:C13, C13:C14, C14:C17

SMILES: OC[C@@H]1C=C1Oc1ccccc1

Atoms in the order of the SMILES: O5, C19, C3, C7, C4, O10, C11, C13, C14, C17, C2, C8

25
C9H11FO3Si
H -0.10 2.64 -2.35
C 2.20 0.28 -1.54
C 0.45 1.95 -1.73
H -0.66 2.34 0.05
H 2.98 -0.29 -2.02
H -0.64 1.52 2.59
C 0.15 1.78 -0.38
H -1.88 -1.17 2.59
C -1.71 -0.99 0.14
C -1.63 -1.29 -1.33
C 0.87 0.87 0.41
H 1.67 0.92 3.03
H -0.63 -1.00 -1.67
H -2.37 -0.70 -1.86
H -1.76 -2.35 -1.52
C 1.47 1.19 -2.28
C 1.89 0.13 -0.20
Si 0.48 0.64 2.21
O -1.06 -1.93 0.86
H -0.88 -2.65 2.72
O 0.16 -0.94 2.57
F 1.75 1.34 -3.58
O -2.24 -0.03 0.63
H 2.46 -0.58 0.39
C -0.98 -1.68 2.26

Bonds of each atom but hydrogen, with their lengths:
C2: H5 1.08, C16 1.38, C17 1.38
C3: H1 1.08, C7 1.39, C16 1.39
C7: C3 1.39, H4 1.07, C11 1.40
C9: C10 1.50, O19 1.35, O23 1.20
C10: C9 1.50, H13 1.10, H14 1.08, H15 1.08
C11: C7 1.40, C17 1.40, Si18 1.86
C16: C2 1.38, C3 1.39, F22 1.34
C17: C2 1.38, C11 1.40, H24 1.08
Si18: H6 1.47, C11 1.86, H12 1.47, O21 1.65
O19: C9 1.35, C25 1.42
O21: Si18 1.65, C25 1.39
F22: C16 1.34
O23: C9 1.20
C25: H8 1.09, O19 1.42, H20 1.08, O21 1.39

Double bond: C9=O23
Aromatic bonds: C2:C16, C2:C17, C3:C7, C3:C16, C7:C11, C11:C17

SMILES: CC(=O)OCO[SiH2]c1ccc(F)cc1

Atoms in the order of the SMILES: C10, C9, O23, O19, C25, O21, Si18, C11, C17, C2, C16, F22, C3, C7

13
C3H6O2S2
S -2.87 1.75 -0.11
H 1.29 -1.28 1.52
C 1.74 -0.59 0.81
H 2.73 -0.94 0.52
C -0.81 -0.09 -0.12
S 0.78 -0.56 -0.67
H 1.80 0.41 1.22
C -1.30 1.10 -0.46
H -0.67 1.77 -1.04
O 0.70 -1.90 -1.15
H -3.33 0.68 0.55
O 1.29 0.49 -1.50
H -1.36 -0.84 0.43

Bonds of each atom but hydrogen, with their lengths:
S1: C8 1.73, H11 1.34
C3: H2 1.09, H4 1.09, S6 1.76, H7 1.08
C5: S6 1.75, C8 1.33, H13 1.08
S6: C3 1.76, C5 1.75, O10 1.43, O12 1.43
C8: S1 1.73, C5 1.33, H9 1.09
O10: S6 1.43
O12: S6 1.43

Double bonds: C5=C8, S6=O10, S6=O12

SMILES: CS(=O)(=O)/C=C/S

Atoms in the order of the SMILES: C3, S6, O12, O10, C5, C8, S1

19
C4H11NO2Si
C 2.83 0.13 0.17
Si -2.47 0.33 0.78
H -1.83 -0.76 -1.77
O 2.03 0.43 -0.98
O -0.65 1.39 -0.84
H 0.50 0.67 1.34
N -1.05 -0.97 -1.16
H 1.60 -1.57 -0.45
H -2.35 1.50 1.67
H 0.27 1.42 -1.13
H 3.76 -0.38 -0.05
H -0.24 -1.07 -1.75
H -2.70 -0.88 1.60
H 2.87 0.92 0.91
C -0.87 0.12 -0.22
C 0.31 -0.21 0.71
C 1.56 -0.57 -0.04
H -3.59 0.52 -0.16
H 0.05 -1.05 1.36

Bonds of each atom but hydrogen, with their lengths:
C1: O4 1.43, H11 1.08, H14 1.08, C17 1.47
Si2: H9 1.47, H13 1.48, C15 1.90, H18 1.47
O4: C1 1.43, C17 1.45
O5: H10 0.97, C15 1.43
N7: H3 1.01, H12 1.01, C15 1.45
C15: Si2 1.90, O5 1.43, N7 1.45, C16 1.54
C16: H6 1.10, C15 1.54, C17 1.50, H19 1.09
C17: C1 1.47, O4 1.45, H8 1.08, C16 1.50

SMILES: N[C@@](O)([SiH3])C[C@@H]1CO1

Atoms in the order of the SMILES: N7, C15, O5, Si2, C16, C17, C1, O4

30
C12H16NP
C -3.33 0.54 1.95
C 0.63 1.48 -0.77
H -1.75 -2.43 1.63
H 2.42 -1.17 -2.80
C 2.45 -0.12 -3.12
C -3.85 -1.61 3.16
H 1.26 0.25 0.91
H 1.43 0.26 -3.20
P 3.42 0.89 -1.93
H 5.60 0.27 -1.11
C -1.98 -1.38 1.49
H -4.89 -1.28 3.18
C -2.57 1.29 1.07
C 4.95 -0.09 -1.91
C 1.58 0.63 -0.06
H -3.45 -1.51 4.17
H 1.05 2.14 -1.51
H -2.81 2.33 0.90
C -3.04 -0.81 2.19
H -3.83 -2.67 2.91
N 2.77 0.33 -0.43
H -0.41 -1.11 0.06
C -1.48 0.72 0.40
H -1.26 2.33 -1.03
C -1.21 -0.63 0.61
H -4.16 1.00 2.47
H 2.92 -0.06 -4.10
C -0.69 1.56 -0.52
H 5.48 0.04 -2.86
H 4.74 -1.15 -1.75

Bonds of each atom but hydrogen, with their lengths:
C1: C13 1.38, C19 1.40, H26 1.08
C2: C15 1.46, H17 1.08, C28 1.35
C5: H4 1.10, H8 1.09, P9 1.84, H27 1.09
C6: H12 1.09, H16 1.09, C19 1.50, H20 1.09
P9: C5 1.84, C14 1.82, N21 1.73
C11: H3 1.08, C19 1.39, C25 1.39
C13: C1 1.38, H18 1.08, C23 1.40
C14: P9 1.82, H10 1.09, H29 1.10, H30 1.09
C15: C2 1.46, H7 1.09, N21 1.28
C19: C1 1.40, C6 1.50, C11 1.39
N21: P9 1.73, C15 1.28
C23: C13 1.40, C25 1.39, C28 1.48
C25: C11 1.39, H22 1.08, C23 1.39
C28: C2 1.35, C23 1.48, H24 1.09

Double bonds: C2=C28, C15=N21
Aromatic bonds: C1:C13, C1:C19, C11:C19, C11:C25, C13:C23, C23:C25

SMILES: Cc1ccc(/C=C\C=N/P(C)C)cc1

Atoms in the order of the SMILES: C6, C19, C11, C25, C23, C28, C2, C15, N21, P9, C5, C14, C13, C1

20
C8H9N3
N -0.13 -0.86 -0.30
H -1.57 0.81 5.12
H 2.41 -0.30 -3.18
H -0.33 1.70 1.86
H -0.41 -1.03 -3.11
H 0.89 -1.91 -2.36
H -0.16 -1.85 2.15
N 0.57 1.16 -1.34
N 1.48 -0.31 -3.57
H -1.79 -1.55 1.62
H 0.52 2.87 -0.19
C 0.33 -0.15 -1.34
C 0.56 -0.91 -2.62
H 1.24 0.66 -3.70
C -0.89 -1.05 1.96
C -1.16 -0.33 3.20
C -0.15 1.16 0.94
C -1.37 0.28 4.22
C 0.33 1.81 -0.19
C -0.37 -0.20 0.83

Bonds of each atom but hydrogen, with their lengths:
N1: C12 1.34, C20 1.33
N8: C12 1.33, C19 1.34
N9: H3 1.01, C13 1.45, H14 1.01
C12: N1 1.34, N8 1.33, C13 1.51
C13: H5 1.09, H6 1.08, N9 1.45, C12 1.51
C15: H7 1.10, H10 1.08, C16 1.46, C20 1.51
C16: C15 1.46, C18 1.21
C17: H4 1.08, C19 1.39, C20 1.38
C18: H2 1.06, C16 1.21
C19: N8 1.34, H11 1.08, C17 1.39
C20: N1 1.33, C15 1.51, C17 1.38

Triple bond: C16#C18
Aromatic bonds: N1:C12, N1:C20, N8:C12, N8:C19, C17:C19, C17:C20

SMILES: C#CCc1ccnc(CN)n1

Atoms in the order of the SMILES: C18, C16, C15, C20, C17, C19, N8, C12, C13, N9, N1